Conformers (computed, isolated molecules, atoms numbered as in the SMILES, hydrogens last, from a machine-learned potential, ±0.1 kcal/mol):

**NCc1nccc(S)n1**

conformer: shape, ΔE (kcal/mol)
1: H10-N1-C2-C3 50°; N1-C2-C3-N4 -17°; C6-C7-S8-H16 179°, 0.00
2: H10-N1-C2-C3 -67°; N1-C2-C3-N4 -33°; C6-C7-S8-H16 180°, 0.05
3: H10-N1-C2-C3 52°; N1-C2-C3-N4 142°; C6-C7-S8-H16 179°, 0.23
4: H10-N1-C2-C3 -48°; N1-C2-C3-N4 34°; C6-C7-S8-H16 -180°, 0.74
5: H10-N1-C2-C3 51°; N1-C2-C3-N4 150°; C6-C7-S8-H16 -179°, 0.94

**NCc1ncccn1**

1: H9-N1-C2-C3 49°; N1-C2-C3-N4 148°, 0.00
2: H9-N1-C2-C3 166°; N1-C2-C3-N4 151°, 0.61

**Nc1ccc(-c2ccnc(B(O)O)n2)cc1**

1: H17-N1-C2-C3 -24°; C4-C5-C6-C7 158°; N9-C10-B11-O12 179°; C10-B11-O12-H23 -1°; C10-B11-O13-H24 0°, 0.00
2: H17-N1-C2-C3 -25°; C4-C5-C6-C7 168°; N9-C10-B11-O12 -179°; C10-B11-O12-H23 180°; C10-B11-O13-H24 0°; hydrogen bond O13-H···N9 2.21 Å, 1.96
3: H17-N1-C2-C3 -25°; C4-C5-C6-C7 158°; N9-C10-B11-O12 178°; C10-B11-O12-H23 -1°; C10-B11-O13-H24 180°; hydrogen bond O12-H···N14 2.20 Å, 2.65